One bond to hydrogen stretched or pressed, computed positions (bohr) and forces (hartree/bohr, ±0.00018). Atoms in the order of the SMILES, hydrogens last

molecule	bond	relaxed length (bohr)	length (bohr)	force on H, away from its neighbour (hartree/bohr)	energy above the relaxed shape (hartree)
C=C[C@@H](O/C=C\B(O)O)N(C)C	C1–H14	2.041	2.245	-0.0546	0.0062

C=C[C@@H](O/C=C\B(O)O)N(C)C

26
positions, forces
C 0.019 0.399 -6.031 -0.0304 0.0131 -0.0385
C -0.802 0.405 -3.654 -0.0023 0.0007 -0.0013
C 0.816 -0.407 -1.477 0.0003 0.0000 -0.0004
O 0.485 1.456 0.436 0.0000 -0.0001 -0.0002
C 2.043 1.209 2.485 -0.0001 0.0003 0.0002
C 1.817 2.722 4.496 0.0000 -0.0002 0.0001
B -0.215 4.820 4.783 -0.0001 0.0000 -0.0001
O -1.943 5.370 2.946 -0.0001 0.0000 -0.0001
O -0.282 6.173 6.978 -0.0001 0.0001 0.0000
N 0.251 -2.875 -0.441 -0.0002 -0.0002 -0.0001
C -2.393 -3.214 0.236 -0.0001 0.0004 0.0001
C 1.142 -4.897 -2.063 0.0002 -0.0003 -0.0001
H 1.948 -0.112 -6.481 -0.0006 0.0003 -0.0017
H -1.321 0.969 -7.740 0.0326 -0.0139 0.0416
H -2.731 0.933 -3.216 0.0004 -0.0001 0.0002
H 2.798 -0.447 -2.070 -0.0001 0.0000 0.0003
H 3.424 -0.290 2.320 0.0002 -0.0001 0.0000
H 3.166 2.391 5.996 0.0001 0.0000 0.0000
H -1.685 4.310 1.492 0.0001 0.0001 0.0001
H -1.606 7.411 6.938 0.0001 -0.0001 0.0000
H -3.022 -1.620 1.373 0.0000 -0.0002 -0.0002
H -2.566 -4.923 1.367 0.0000 0.0000 -0.0001
H -3.633 -3.398 -1.417 0.0002 0.0000 0.0002
H 3.154 -4.662 -2.430 0.0001 0.0001 0.0000
H 0.867 -6.692 -1.096 0.0000 0.0001 0.0000
H 0.146 -4.977 -3.884 0.0000 0.0001 0.0002